Bond lengths and angles (computed, gas phase, atoms numbered as in the SMILES, hydrogens last):

C=CCC(=O)[C@H](O)C(F)F:

bond: length (Å)
C1=C2: 1.331
C2-C3: 1.504
C3-C4: 1.508
C4=O5: 1.211
C4-C6: 1.531
C6-O7: 1.395
C6-C8: 1.522
C8-F9: 1.361
C8-F10: 1.357
C1-H11: 1.080
C1-H12: 1.082
C2-H13: 1.084
C3-H14: 1.089
C3-H15: 1.089
C6-H16: 1.094
O7-H17: 0.969
C8-H18: 1.087

angle: value (degrees)
C1-C2-C3: 123.8
C2-C3-C4: 110.2
C3-C4-O5: 122.9
C3-C4-C6: 119.1
O5-C4-C6: 117.9
C4-C6-O7: 110.1
C4-C6-C8: 111.8
O7-C6-C8: 108.4
C6-C8-F9: 110.6
C6-C8-F10: 110.5
F9-C8-F10: 107.1

Clc1ccc(-c2ccccc2)[nH]1:

bond: length (Å)
Cl1-C2: 1.706
C2:C3: 1.369
C3:C4: 1.421
C4:C5: 1.379
C5-C6: 1.459
C6:C7: 1.398
C7:C8: 1.390
C8:C9: 1.390
C9:C10: 1.392
C10:C11: 1.387
C5:N12: 1.377
N12:C2: 1.364
C11:C6: 1.399
C3-H13: 1.075
C4-H14: 1.076
C7-H15: 1.082
C8-H16: 1.081
C9-H17: 1.080
C10-H18: 1.081
C11-H19: 1.081
N12-H20: 1.003

angle: value (degrees)
Cl1-C2-C3: 130.6
Cl1-C2-N12: 120.3
C3-C2-N12: 109.2
C2-C3-C4: 106.2
C3-C4-C5: 108.3
C4-C5-C6: 131.0
C4-C5-N12: 107.0
C6-C5-N12: 121.9
C5-C6-C7: 121.4
C5-C6-C11: 120.0
C7-C6-C11: 118.6
C6-C7-C8: 120.7
C7-C8-C9: 120.2
C8-C9-C10: 119.5

C=CC[C@H]1NC(=O)[C@H]1CF:

bond: length (Å)
C1=C2: 1.332
C2-C3: 1.497
C3-C4: 1.520
C4-N5: 1.467
N5-C6: 1.364
C6=O7: 1.202
C6-C8: 1.542
C8-C9: 1.502
C9-F10: 1.391
C8-C4: 1.556
C1-H11: 1.082
C1-H12: 1.080
C2-H13: 1.085
C3-H14: 1.092
C3-H15: 1.090
C4-H16: 1.091
N5-H17: 1.007
C8-H18: 1.088
C9-H19: 1.089
C9-H20: 1.089

angle: value (degrees)
C1-C2-C3: 124.2
C2-C3-C4: 110.4
C3-C4-N5: 114.3
C3-C4-C8: 118.9
N5-C4-C8: 87.0
C4-N5-C6: 96.0
N5-C6-O7: 133.4
N5-C6-C8: 91.3
O7-C6-C8: 135.2
C6-C8-C9: 114.5
C6-C8-C4: 85.6
C9-C8-C4: 119.2
C8-C9-F10: 109.6

O=C[C@H](/C=C/CF)c1ccncc1:

bond: length (Å)
O1=C2: 1.204
C2-C3: 1.521
C3-C4: 1.503
C4=C5: 1.331
C5-C6: 1.488
C6-F7: 1.392
C3-C8: 1.508
C8:C9: 1.389
C9:C10: 1.391
C10:N11: 1.334
N11:C12: 1.336
C12:C13: 1.389
C13:C8: 1.393
C2-H14: 1.104
C3-H15: 1.098
C4-H16: 1.084
C5-H17: 1.084
C6-H18: 1.090
C6-H19: 1.089
C9-H20: 1.082
C10-H21: 1.082
C12-H22: 1.082
C13-H23: 1.082

angle: value (degrees)
O1-C2-C3: 124.5
C2-C3-C4: 111.6
C2-C3-C8: 109.1
C4-C3-C8: 114.7
C3-C4-C5: 125.4
C4-C5-C6: 122.3
C5-C6-F7: 109.7
C3-C8-C9: 121.8
C3-C8-C13: 120.7
C9-C8-C13: 117.5
C8-C9-C10: 119.1
C9-C10-N11: 123.8
C10-N11-C12: 116.8
N11-C12-C13: 123.8

NC(=O)CC(=S)C1CCC1:

bond: length (Å)
N1-C2: 1.358
C2=O3: 1.214
C2-C4: 1.526
C4-C5: 1.509
C5=S6: 1.626
C5-C7: 1.489
C7-C8: 1.560
C8-C9: 1.544
C9-C10: 1.545
C10-C7: 1.536
N1-H11: 1.005
N1-H12: 1.005
C4-H13: 1.087
C4-H14: 1.088
C7-H15: 1.094
C8-H16: 1.087
C8-H17: 1.090
C9-H18: 1.086
C9-H19: 1.088
C10-H20: 1.089
C10-H21: 1.087

angle: value (degrees)
N1-C2-O3: 123.6
N1-C2-C4: 114.2
O3-C2-C4: 122.2
C2-C4-C5: 108.5
C4-C5-S6: 121.5
C4-C5-C7: 114.0
S6-C5-C7: 124.5
C5-C7-C8: 116.6
C5-C7-C10: 121.9
C8-C7-C10: 88.5
C7-C8-C9: 87.5
C8-C9-C10: 88.8
C9-C10-C7: 88.3

NC(=O)[C@]1([N+](=O)[O-])C[C@H]2N[C@H]21:

bond: length (Å)
N1-C2: 1.348
C2=O3: 1.212
C2-C4: 1.539
C4-N5: 1.505
N5=O6: 1.216
N5-O7: 1.227
C4-C8: 1.540
C8-C9: 1.528
C9-N10: 1.450
N10-C11: 1.448
C11-C4: 1.528
C11-C9: 1.503
N1-H12: 1.004
N1-H13: 1.003
C8-H14: 1.087
C8-H15: 1.085
C9-H16: 1.077
N10-H17: 1.015
C11-H18: 1.078

angle: value (degrees)
N1-C2-O3: 124.1
N1-C2-C4: 115.2
O3-C2-C4: 120.7
C2-C4-N5: 110.1
C2-C4-C8: 113.5
C2-C4-C11: 111.6
N5-C4-C8: 116.4
N5-C4-C11: 113.5
C8-C4-C11: 90.5
C4-N5-O6: 118.1
C4-N5-O7: 116.8
O6-N5-O7: 125.1
C4-C8-C9: 88.0
C8-C9-N10: 110.8